Proton affinities, calculated (isolated molecules, 298.15 K, ±2 kJ/mol)

**O=C(OCC(F)F)c1nncc2nn[nH]c12**

ion formed,atom,proton affinity (kJ/mol)
O=C(OCC(F)F)c1n[nH+]cc2nn[nH]c12,N,901
O=C(OCC(F)F)c1[nH+]ncc2nn[nH]c12,N,898
O=C(OCC(F)F)c1nncc2[nH+]n[nH]c12,N,845
[OH+]=C(OCC(F)F)c1nncc2nn[nH]c12,O,812
O=C(OCC(F)F)c1nncc2n[nH+][nH]c12,N,794

**CC(=O)OCC(=O)C(=O)O**

ion formed,atom,proton affinity (kJ/mol)
CC(=[OH+])OCC(=O)C(=O)O,O,810
CC(=O)OCC(=O)C(O)=[OH+],O,792
CC(=O)OCC(=O)C(=O)[OH2+],O,714

**NCC(CS)C(F)(F)F**

ion formed,atom,proton affinity (kJ/mol)
[NH3+]CC(CS)C(F)(F)F,N,901